Electron affinities of radicals, calculated (isolated molecules, 298.15 K, from a machine-learned potential, ±0.5 kcal/mol):

{"radical": "CSCNC(=O)[C](C)N", "anion": "CSCNC(=O)[C-](C)N", "electron_affinity_kcal_per_mol": 25.6}
{"radical": "CS[C](N)C(=O)NCN(C)C", "anion": "CS[C-](N)C(=O)NCN(C)C", "electron_affinity_kcal_per_mol": 29.9}
{"radical": "CS[C](N)C(=O)NCCc1ccccc1", "anion": "CS[C-](N)C(=O)NCCc1ccccc1", "electron_affinity_kcal_per_mol": 30.4}
{"radical": "CS[C](N)C(=O)NCN", "anion": "CS[C-](N)C(=O)NCN", "electron_affinity_kcal_per_mol": 31.9}
{"radical": "CS[C](N)C(=O)NCc1ccccc1", "anion": "CS[C-](N)C(=O)NCc1ccccc1", "electron_affinity_kcal_per_mol": 32.2}
{"radical": "CS[C](N)C(=O)NCS", "anion": "CS[C-](N)C(=O)NCS", "electron_affinity_kcal_per_mol": 35.3}
{"radical": "CSC(N)C(=O)NC[NH]", "anion": "CSC(N)C(=O)NC[NH-]", "electron_affinity_kcal_per_mol": 36.3}
{"radical": "CSCNC(=O)[C](N)Br", "anion": "CSCNC(=O)[C-](N)Br", "electron_affinity_kcal_per_mol": 36.9}
{"radical": "CS[C](N)C(=O)NCCO", "anion": "CS[C-](N)C(=O)NCCO", "electron_affinity_kcal_per_mol": 37.2}
{"radical": "CS[C](N)C(=O)NCCl", "anion": "CS[C-](N)C(=O)NCCl", "electron_affinity_kcal_per_mol": 39.0}
{"radical": "CS[C](N)C(=O)NC[N+](=O)[O-]", "anion": "CS[C-](N)C(=O)NC[N+](=O)[O-]", "electron_affinity_kcal_per_mol": 39.8}
{"radical": "CS[C](N)C(=O)NCS(C)(=O)=O", "anion": "CS[C-](N)C(=O)NCS(C)(=O)=O", "electron_affinity_kcal_per_mol": 41.6}
{"radical": "CSC(N)C(=O)N[CH]S(C)(=O)=O", "anion": "CSC(N)C(=O)N[CH-]S(C)(=O)=O", "electron_affinity_kcal_per_mol": 47.6}
{"radical": "CSCNC(=O)[C](N)C#N", "anion": "CSCNC(=O)[C-](N)C#N", "electron_affinity_kcal_per_mol": 54.9}
{"radical": "CSCNC(=O)C([NH])C#N", "anion": "CSCNC(=O)C([NH-])C#N", "electron_affinity_kcal_per_mol": 57.7}
{"radical": "CSC(N)C(=O)NCC[O]", "anion": "CSC(N)C(=O)NCC[O-]", "electron_affinity_kcal_per_mol": 58.5}
{"radical": "[CH2]S(=O)(=O)CNC(=O)C(N)SC", "anion": "[CH2-]S(=O)(=O)CNC(=O)C(N)SC", "electron_affinity_kcal_per_mol": 59.0}
{"radical": "CSC(N)C(=O)NC[S]", "anion": "CSC(N)C(=O)NC[S-]", "electron_affinity_kcal_per_mol": 60.1}
{"radical": "CSC(N)C(=O)[N]CCc1ccccc1", "anion": "CSC(N)C(=O)[N-]CCc1ccccc1", "electron_affinity_kcal_per_mol": 69.9}
{"radical": "CSC[N]C(=O)C(C)N", "anion": "CSC[N-]C(=O)C(C)N", "electron_affinity_kcal_per_mol": 71.5}
{"radical": "CSC(N)C(=O)[N]CN(C)C", "anion": "CSC(N)C(=O)[N-]CN(C)C", "electron_affinity_kcal_per_mol": 71.7}
{"radical": "CSC(N)C(=O)[N]CN", "anion": "CSC(N)C(=O)[N-]CN", "electron_affinity_kcal_per_mol": 72.1}
{"radical": "CSC(N)C(=O)[N]Cc1ccccc1", "anion": "CSC(N)C(=O)[N-]Cc1ccccc1", "electron_affinity_kcal_per_mol": 72.7}
{"radical": "CSC(N)C(=O)[N]CCO", "anion": "CSC(N)C(=O)[N-]CCO", "electron_affinity_kcal_per_mol": 75.3}
{"radical": "CSC(N)C(=O)[N]CS", "anion": "CSC(N)C(=O)[N-]CS", "electron_affinity_kcal_per_mol": 77.4}
{"radical": "CSC[N]C(=O)C(N)Br", "anion": "CSC[N-]C(=O)C(N)Br", "electron_affinity_kcal_per_mol": 78.6}
{"radical": "CSC(N)C(=O)[N]CCl", "anion": "CSC(N)C(=O)[N-]CCl", "electron_affinity_kcal_per_mol": 81.5}
{"radical": "CSC[N]C(=O)C(N)C#N", "anion": "CSC[N-]C(=O)C(N)C#N", "electron_affinity_kcal_per_mol": 83.3}
{"radical": "CSC(N)C(=O)[N]C[N+](=O)[O-]", "anion": "CSC(N)C(=O)[N-]C[N+](=O)[O-]", "electron_affinity_kcal_per_mol": 86.0}
{"radical": "CSC(N)C(=O)[N]CS(C)(=O)=O", "anion": "CSC(N)C(=O)[N-]CS(C)(=O)=O", "electron_affinity_kcal_per_mol": 88.3}